## Calculated geometry and vibrations (isolated molecules, Å, at the energy minimum)

### C1CCCC(CN[C@]23NCC[C@@H]2CSN3)CCC1, C14H27N3S

45
C1CCCC(CN[C@]23NCC[C@@H]2CSN3)CCC1
C -3.2591 1.4169 2.4952
C -3.7005 -0.0003 2.1091
C -3.3541 -0.4867 0.6902
C -1.9838 -1.1419 0.4794
C -0.8223 -0.2260 0.0777
C 0.4688 -1.0511 0.1400
N 1.6966 -0.4488 -0.3680
C 1.7031 -0.0205 -1.7581
N 1.1716 -1.0044 -2.6578
C 2.2158 -2.0616 -2.7439
C 3.5516 -1.3816 -2.3276
C 3.1410 0.0789 -2.2763
C 3.7971 1.1691 -1.4654
S 2.3862 2.3683 -1.2540
N 1.1445 1.3354 -1.9120
C -0.7130 1.0475 0.9166
C -0.7546 0.7975 2.4307
C -1.8778 1.5497 3.1405
H -3.3240 2.0525 1.6091
H -3.9850 1.8270 3.2000
H -4.7884 -0.0320 2.1926
H -3.3253 -0.7229 2.8408
H -3.4851 0.3387 -0.0163
H -4.1074 -1.2297 0.4217
H -2.0797 -1.8964 -0.3065
H -1.7209 -1.7015 1.3832
H -0.9821 0.0880 -0.9582
H 0.6649 -1.3147 1.1826
H 0.3135 -2.0038 -0.3753
H 1.9612 0.3335 0.2186
H 0.2852 -1.3786 -2.3502
H 1.9957 -2.8989 -2.0787
H 2.2557 -2.4400 -3.7641
H 3.8643 -1.7285 -1.3462
H 4.3459 -1.5787 -3.0437
H 3.0398 0.4419 -3.3020
H 4.6199 1.6600 -1.9766
H 4.1197 0.8267 -0.4840
H 1.0902 1.5138 -2.9110
H 0.1980 1.5755 0.6326
H -1.5253 1.7161 0.6306
H -0.8762 -0.2696 2.6275
H 0.1957 1.0727 2.8910
H -1.9350 1.1964 4.1733
H -1.6264 2.6122 3.1929

Frequencies (harmonic, cm-1): 32, 46, 51, 98, 120, 126, 146, 162, 189, 194, 219, 276, 284, 314, 333, 339, 359, 408, 426, 449, 453, 464, 495, 540, 554, 602, 613, 650, 675, 718, 722, 746, 749, 783, 807, 820, 836, 866, 879, 887, 911, 921, 933, 939, 961, 986, 994, 995, 1025, 1031, 1043, 1048, 1090, 1099, 1108, 1124, 1131, 1135, 1147, 1153, 1159, 1170, 1182, 1199, 1218, 1218, 1242, 1251, 1252, 1269, 1277, 1291, 1296, 1302, 1319, 1323, 1329, 1346, 1361, 1376, 1379, 1380, 1392, 1394, 1396, 1401, 1405, 1410, 1411, 1446, 1485, 1490, 1490, 1492, 1493, 1497, 1500, 1502, 1513, 1518, 1527, 1530, 3006, 3014, 3015, 3017, 3018, 3024, 3030, 3035, 3040, 3041, 3046, 3053, 3059, 3060, 3062, 3064, 3071, 3075, 3080, 3082, 3086, 3093, 3137, 3141, 3474, 3513, 3556
Zero-point energy: 258.1 kcal/mol
Entropy at 298.15 K (vibrations below 60 cm^-1 counted as 60): 549.9 J/(mol K)
Rotational constants (GHz): 0.742, 0.214, 0.185

### N#Cc1ccc(C(=O)/C=C/CO)cc1, C11H9NO2

23
N#Cc1ccc(C(=O)/C=C/CO)cc1
N -4.4738 4.0608 -0.2469
C -3.5915 3.3177 -0.3498
C -2.4992 2.3959 -0.4765
C -2.0120 2.0646 -1.7445
C -0.9562 1.1779 -1.8587
C -0.3860 0.6031 -0.7204
C 0.7658 -0.3365 -0.9136
O 1.3428 -0.3695 -1.9857
C 1.1639 -1.2102 0.2155
C 2.2907 -1.9218 0.1414
C 2.7742 -2.8392 1.2066
O 1.8764 -2.8247 2.2985
C -0.8795 0.9380 0.5405
C -1.9295 1.8372 0.6669
H -2.4624 2.5051 -2.6216
H -0.5530 0.9144 -2.8253
H 0.5390 -1.2836 1.0917
H 2.9045 -1.8398 -0.7481
H 2.8669 -3.8457 0.7841
H 3.7768 -2.5240 1.5152
H 2.1917 -3.4443 2.9571
H -0.4404 0.5176 1.4325
H -2.3092 2.1071 1.6412

Frequencies (harmonic, cm-1): 33, 40, 66, 85, 139, 142, 199, 214, 237, 267, 275, 311, 400, 407, 459, 545, 547, 566, 610, 651, 666, 742, 776, 823, 858, 865, 882, 934, 984, 994, 1005, 1037, 1050, 1053, 1128, 1142, 1198, 1201, 1221, 1251, 1268, 1316, 1319, 1332, 1364, 1434, 1458, 1504, 1542, 1607, 1656, 1687, 1730, 2281, 2997, 3026, 3173, 3203, 3205, 3216, 3219, 3229, 3866
Zero-point energy: 109.6 kcal/mol
Entropy at 298.15 K (vibrations below 60 cm^-1 counted as 60): 479.4 J/(mol K)
Rotational constants (GHz): 1.873, 0.278, 0.244